Electron affinities of radicals, calculated (gas phase, 298.15 K, machine-learned potential, ±0.02 eV):

radical	anion	electron affinity (eV)
C#CC([O])C(O)CC=C	C#CC([O-])C(O)CC=C	2.828
C#CC(O)C([O])CC=C	C#CC(O)C([O-])CC=C	2.954
[C]#CC(O)C(O)CC=C	[C-]#CC(O)C(O)CC=C	3.600